**Geometry of C=C[C@@H](CN)N/C=C/C(C)=O, C8H14N2O, calculated (gas phase, Å, at the energy minimum)**

25
C=C[C@@H](CN)N/C=C/C(C)=O
C 1.0342 -1.5632 3.7068
C 0.5179 1.6664 -0.7824
H -1.8675 2.4082 -1.7036
H 2.5874 1.8149 -1.1174
H 0.1872 -1.0643 4.1791
H -0.0524 -2.4142 -0.1318
N -0.5674 -0.5566 -0.8568
H 0.2155 0.0241 1.7129
C 1.7190 1.1745 -1.0739
H 1.8420 -0.8340 3.6361
H -1.2270 1.0486 0.2579
C -0.7575 0.8625 -0.7134
H 1.3495 -2.4063 4.3131
N -1.2449 0.8945 -3.1024
H -2.6986 0.8512 -1.6222
H 0.4015 2.7272 -0.5833
O 0.7017 -3.2290 2.0393
C 0.6472 -2.0421 2.3270
H -1.9226 1.0957 -3.8230
C 0.2199 -1.0068 1.3875
H 1.8602 0.1179 -1.2550
C -1.7334 1.3256 -1.7962
H -0.6939 -0.9181 -1.7869
H -0.3938 1.3882 -3.3391
C -0.1243 -1.3649 0.1279

Rotational constants (GHz): 2.276, 0.491, 0.456